Computed enthalpies of isomers of C7H9BrF3NO (gas phase, 298.15 K, machine-learned potential, ±0.2 kcal/mol)

isomer: ΔH relative to the lowest isomer listed (kcal/mol)
- O/N=C/[C@@H]1C[C@@H](Br)C[C@@]1(F)C(F)F: 0.0
- O/N=C/[C@@H]1C[C@H](Br)C[C@@]1(F)C(F)F: 0.4
- O/N=C/[C@@H]1C[C@@H](Br)C[C@]1(F)C(F)F: 2.1
- O/N=C/[C@@H]1C[C@H](Br)C[C@]1(F)C(F)F: 2.3